Calculated enthalpies of homolysis (isolated molecules, 298.15 K, machine-learned potential, ±0.6 kcal/mol)

O=C(CCl)c1cccc([N+](=O)[O-])c1:

bond	radicals formed	enthalpy of homolysis (kcal/mol)
C-N	O=C(CCl)c1c[c]ccc1 + O=[N+][O-]	72.6
C-Cl	[CH2]C(=O)c1cccc([N+](=O)[O-])c1 + chlorine atom ([Cl])	74.9
C-C	O=[C]c1cccc([N+](=O)[O-])c1 + [CH2]Cl	80.2
C-H	O=C([CH]Cl)c1cccc([N+](=O)[O-])c1 + hydrogen atom ([H])	89.9
C-C	O=[C]CCl + O=[N+]([O-])c1c[c]ccc1	97.0
C-H	O=C(CCl)c1[c]ccc([N+](=O)[O-])c1 + hydrogen atom ([H])	113.3
C-H	O=C(CCl)c1c[c]cc([N+](=O)[O-])c1 + hydrogen atom ([H])	113.7
C-H	O=C(CCl)c1[c]c([N+](=O)[O-])ccc1 + hydrogen atom ([H])	114.9
C-H	O=C(CCl)c1cc[c]c([N+](=O)[O-])c1 + hydrogen atom ([H])	115.8

O=C(CCl)c1ccccc1:

bond	radicals formed	enthalpy of homolysis (kcal/mol)
C-Cl	[CH2]C(=O)c1ccccc1 + chlorine atom ([Cl])	75.6
C-C	O=[C]c1ccccc1 + [CH2]Cl	79.3
C-H	O=C([CH]Cl)c1ccccc1 + hydrogen atom ([H])	90.2
C-C	O=[C]CCl + phenyl radical ([c]1ccccc1)	97.3
C-H	O=C(CCl)c1[c]cccc1 + hydrogen atom ([H])	112.1
C-H	O=C(CCl)c1cc[c]cc1 + hydrogen atom ([H])	112.9
C-H	O=C(CCl)c1c[c]ccc1 + hydrogen atom ([H])	112.9

O=C(CF)c1cccc(-c2ccccc2)c1:

bond	radicals formed	enthalpy of homolysis (kcal/mol)
C-C	O=[C]c1cccc(-c2ccccc2)c1 + [CH2]F	81.9
C-H	O=C([CH]F)c1cccc(-c2ccccc2)c1 + hydrogen atom ([H])	90.8
C-C	O=[C]CF + [c]1cccc(-c2ccccc2)c1	97.8
C-F	[CH2]C(=O)c1cccc(-c2ccccc2)c1 + fluorine atom ([F])	102.8
C-H	O=C(CF)c1[c]ccc(-c2ccccc2)c1 + hydrogen atom ([H])	112.1
C-H	O=C(CF)c1[c]c(-c2ccccc2)ccc1 + hydrogen atom ([H])	112.2
C-H	O=C(CF)c1cc[c]c(-c2ccccc2)c1 + hydrogen atom ([H])	112.7
C-H	O=C(CF)c1cccc(-c2c[c]ccc2)c1 + hydrogen atom ([H])	112.7
C-H	O=C(CF)c1c[c]cc(-c2ccccc2)c1 + hydrogen atom ([H])	112.8
C-H	O=C(CF)c1cccc(-c2[c]cccc2)c1 + hydrogen atom ([H])	112.8
C-H	O=C(CF)c1cccc(-c2cc[c]cc2)c1 + hydrogen atom ([H])	113.1
C-C	O=C(CF)c1c[c]ccc1 + phenyl radical ([c]1ccccc1)	118.4

O=C(CF)c1cccc(C(F)(F)F)c1:

bond	radicals formed	enthalpy of homolysis (kcal/mol)
C-C	O=[C]c1cccc(C(F)(F)F)c1 + [CH2]F	82.1
C-H	O=C([CH]F)c1cccc(C(F)(F)F)c1 + hydrogen atom ([H])	90.6
C-C	O=[C]CF + FC(F)(F)c1c[c]ccc1	97.3
C-F	[CH2]C(=O)c1cccc(C(F)(F)F)c1 + fluorine atom ([F])	102.3
C-C	O=C(CF)c1c[c]ccc1 + F[C](F)F	109.8
C-H	O=C(CF)c1[c]ccc(C(F)(F)F)c1 + hydrogen atom ([H])	112.6
C-H	O=C(CF)c1[c]c(C(F)(F)F)ccc1 + hydrogen atom ([H])	113.2
C-H	O=C(CF)c1c[c]cc(C(F)(F)F)c1 + hydrogen atom ([H])	113.5
C-H	O=C(CF)c1cc[c]c(C(F)(F)F)c1 + hydrogen atom ([H])	114.4
C-F	O=C(CF)c1cccc([C](F)F)c1 + fluorine atom ([F])	119.1

O=C(CF)c1cccc(C2CC2)c1:

bond	radicals formed	enthalpy of homolysis (kcal/mol)
C-C	O=[C]c1cccc(C2CC2)c1 + [CH2]F	81.6
C-H	O=C([CH]F)c1cccc(C2CC2)c1 + hydrogen atom ([H])	91.0
C-C	O=[C]CF + [c]1cccc(C2CC2)c1	97.9
C-H	O=C(CF)c1cccc([C]2CC2)c1 + hydrogen atom ([H])	98.1
C-F	[CH2]C(=O)c1cccc(C2CC2)c1 + fluorine atom ([F])	102.6
C-H	O=C(CF)c1cccc(C2[CH]C2)c1 + hydrogen atom ([H])	108.6
C-H	O=C(CF)c1[c]c(C2CC2)ccc1 + hydrogen atom ([H])	111.2
C-H	O=C(CF)c1[c]ccc(C2CC2)c1 + hydrogen atom ([H])	111.9
C-H	O=C(CF)c1cc[c]c(C2CC2)c1 + hydrogen atom ([H])	112.3
C-H	O=C(CF)c1c[c]cc(C2CC2)c1 + hydrogen atom ([H])	112.9
C-C	O=C(CF)c1c[c]ccc1 + [CH]1CC1	113.2

O=C(CF)c1cccc(CO)c1:

bond	radicals formed	enthalpy of homolysis (kcal/mol)
C-C	O=[C]c1cccc(CO)c1 + [CH2]F	81.7
C-O	[CH2]c1cccc(C(=O)CF)c1 + hydroxyl radical ([OH])	81.7
C-H	O=C(CF)c1cccc([CH]O)c1 + hydrogen atom ([H])	83.1
C-H	O=C([CH]F)c1cccc(CO)c1 + hydrogen atom ([H])	90.7
C-C	O=[C]CF + OCc1c[c]ccc1	97.6
C-C	O=C(CF)c1c[c]ccc1 + [CH2]O	99.4
C-F	[CH2]C(=O)c1cccc(CO)c1 + fluorine atom ([F])	102.6
O-H	[O]Cc1cccc(C(=O)CF)c1 + hydrogen atom ([H])	105.1
C-H	O=C(CF)c1[c]ccc(CO)c1 + hydrogen atom ([H])	111.9
C-H	O=C(CF)c1[c]c(CO)ccc1 + hydrogen atom ([H])	112.4
C-H	O=C(CF)c1c[c]cc(CO)c1 + hydrogen atom ([H])	112.9
C-H	O=C(CF)c1cc[c]c(CO)c1 + hydrogen atom ([H])	113.1